# Bond dissociation enthalpy by substituent (calculated, isolated molecules, 298.15 K, from a machine-learned potential, ±2 kJ/mol)

substituent: molecule, product, bond dissociation enthalpy (kJ/mol)
bromo: O=P(O)(O)OCCCCBr, [CH2]COP(=O)(O)O + [CH2]CBr, 372
H: CCCCOP(=O)(O)O, [CH2]C + [CH2]COP(=O)(O)O, 377
vinyl: C=CCCCCOP(=O)(O)O, [CH2]CC=C + [CH2]COP(=O)(O)O, 380
trifluoromethyl: O=P(O)(O)OCCCCC(F)(F)F, [CH2]COP(=O)(O)O + [CH2]CC(F)(F)F, 387
benzyl: O=P(O)(O)OCCCCCc1ccccc1, [CH2]COP(=O)(O)O + [CH2]CCc1ccccc1, 395
cyano: N#CCCCCOP(=O)(O)O, [CH2]CC#N + [CH2]COP(=O)(O)O, 397
amino: NCCCCOP(=O)(O)O, [CH2]CN + [CH2]COP(=O)(O)O, 408
carbamoyl: NC(=O)CCCCOP(=O)(O)O, [CH2]CC(N)=O + [CH2]COP(=O)(O)O, 416

phenyl: N#CN1CCN(c2ccccc2)CC1, N#CN1C[CH]N(c2ccccc2)CC1 + [H], 384
dimethylamino: CN(C)N1CCN(C#N)CC1, CN(C)N1[CH]CN(C#N)CC1 + [H], 390
benzyl: N#CN1CCN(Cc2ccccc2)CC1, N#CN1C[CH]N(Cc2ccccc2)CC1 + [H], 391
methylthio: CSN1CCN(C#N)CC1, CSN1[CH]CN(C#N)CC1 + [H], 392
methoxycarbonyl: COC(=O)N1CCN(C#N)CC1, COC(=O)N1[CH]CN(C#N)CC1 + [H], 396
carboxy: N#CN1CCN(C(=O)O)CC1, N#CN1C[CH]N(C(=O)O)CC1 + [H], 397
mercapto: N#CN1CCN(S)CC1, N#CN1C[CH]N(S)CC1 + [H], 398
nitro: N#CN1CCN([N+](=O)[O-])CC1, N#CN1C[CH]N([N+](=O)[O-])CC1 + [H], 398
cyano: N#CN1CCN(C#N)CC1, N#CN1[CH]CN(C#N)CC1 + [H], 402
hydroxy: N#CN1CCN(O)CC1, N#CN1C[CH]N(O)CC1 + [H], 404
acetoxy: CC(=O)ON1CCN(C#N)CC1, CC(=O)ON1[CH]CN(C#N)CC1 + [H], 408
fluoro: N#CN1CCN(F)CC1, N#CN1C[CH]N(F)CC1 + [H], 408

methylsulfonyloxy: CC(C)Cc1cccc(OS(C)(=O)=O)c1, CC(C)[CH]c1cccc(OS(C)(=O)=O)c1 + [H], 370
H: CC(C)Cc1ccccc1, CC(C)[CH]c1ccccc1 + [H], 371
azido: CC(C)Cc1cccc(N=[N+]=[N-])c1, CC(C)[CH]c1cccc(N=[N+]=[N-])c1 + [H], 371
formyl: CC(C)Cc1cccc(C=O)c1, CC(C)[CH]c1cccc(C=O)c1 + [H], 372
azidocarbonyl: CC(C)Cc1cccc(C(=O)N=[N+]=[N-])c1, CC(C)[CH]c1cccc(C(=O)N=[N+]=[N-])c1 + [H], 372
isopropenyl: C=C(C)c1cccc(CC(C)C)c1, C=C(C)c1cccc([CH]C(C)C)c1 + [H], 383
nitrosooxy: CC(C)Cc1cccc(ON=O)c1, CC(C)[CH]c1cccc(ON=O)c1 + [H], 384
propynyl: CC#Cc1cccc(CC(C)C)c1, CC#Cc1cccc([CH]C(C)C)c1 + [H], 384